A relaxed molecule: calculated positions (Å); atoms in the order of the SMILES, hydrogens last

Nc1ccc([C@H](Br)CC(=O)O)cc1:

Bonds of each atom but hydrogen, with their lengths:
N1: C2 1.394, H14 1.005, H15 1.006
C2: N1 1.394, C3 1.395, C13 1.399
C3: C2 1.395, C4 1.388, H16 1.082
C4: C3 1.388, C5 1.392, H17 1.081
C5: C4 1.392, C6 1.496, C12 1.396
C6: C5 1.496, Br7 1.969, C8 1.520, H18 1.084
Br7: C6 1.969
C8: C6 1.520, C9 1.506, H19 1.087, H20 1.091
C9: C8 1.506, O10 1.203, O11 1.345
O10: C9 1.203
O11: C9 1.345, H21 0.966
C12: C5 1.396, C13 1.384, H22 1.083
C13: C2 1.399, C12 1.384, H23 1.083

C6 [C@H]: H18, Br7, C8 anticlockwise seen from C5

atom x y z
N1 1.834 1.594 3.021
C2 1.425 0.938 1.861
C3 1.198 -0.438 1.861
C4 0.736 -1.074 0.717
C5 0.483 -0.359 -0.450
C6 -0.061 -1.060 -1.654
Br7 1.173 -0.896 -3.180
C8 -1.417 -0.538 -2.100
C9 -2.467 -0.857 -1.068
O10 -2.445 -1.804 -0.327
O11 -3.474 0.035 -1.086
C12 0.710 1.018 -0.445
C13 1.173 1.660 0.690
H14 2.306 2.467 2.863
H15 2.335 1.016 3.674
H16 1.380 -1.011 2.761
H17 0.556 -2.140 0.737
H18 -0.118 -2.127 -1.469
H19 -1.390 0.534 -2.280
H20 -1.721 -1.019 -3.031
H21 -4.112 -0.262 -0.424
H22 0.546 1.594 -1.347
H23 1.347 2.729 0.676